# Enthalpies of isomers (computed, gas phase, 298.15 K)

## C19H31NO4 (±1.4 kJ/mol)

| isomer | enthalpy above the lowest of these (kJ/mol) |
| --- | --- |
| O=C(NC[C@H]1CCOC[C@H]2CC[C@@H]2O1)O[C@@H]1CC[C@H]2CCCC[C@@H]21 | 0.0 |
| O=C(NC[C@H]1CCOC[C@@H]2CC[C@H]2O1)O[C@H]1CC[C@@H]2CCCC[C@@H]21 | 5.4 |
| O=C(NC[C@H]1CCOC[C@H]2CC[C@H]2O1)O[C@H]1CC[C@H]2CCCC[C@@H]21 | 5.9 |
| O=C(NC[C@H]1CCOC[C@H]2CC[C@@H]2O1)O[C@@H]1CC[C@H]2CCCC[C@H]21 | 19.6 |

## C8H7BF4 (±2 kJ/mol)

| isomer | enthalpy above the lowest of these (kJ/mol) |
| --- | --- |
| FBCc1ccc(C(F)(F)F)cc1 | 0.0 |
| Fc1ccc(CBC(F)(F)F)cc1 | 202.3 |

## C4H5BrF2O (±0.8 kJ/mol)

| isomer | enthalpy above the lowest of these (kJ/mol) |
| --- | --- |
| FC(F)/C=C/OCBr | 0.0 |
| FC(F)/C=C\OCBr | 4.7 |

## C10H17F (±0.9 kJ/mol)

| isomer | enthalpy above the lowest of these (kJ/mol) |
| --- | --- |
| C=C(C)[C@@H]1CC[C@@H](CF)CC1 | 0.0 |
| C=C(C)[C@@H]1CC[C@H](CF)CC1 | 7.4 |